Conformers of CO[C@]1(Br)N[C@H]2CCCC[C@H]2C[C@H]1C(N)=O (calculated, isolated molecules, atoms numbered as in the SMILES, hydrogens last, machine-learned potential, ±0.4 kJ/mol):

conformer	shape	relative energy (kJ/mol)
1	C1-O2-C3-Br4 75°; C12-C13-C14-N15 -180°; C13-C14-N15-H34 -171°; O2 on C3 equatorial; Br4 on C3 axial; C7 on C6 axial; C10 on C11 equatorial; C14 on C13 equatorial; N5 on C6 equatorial; C12 on C11 axial; hydrogen bond N15-H···O2 2.03 Å	0.0
2	C1-O2-C3-Br4 -176°; C12-C13-C14-N15 170°; C13-C14-N15-H34 -172°; O2 on C3 equatorial; Br4 on C3 axial; C7 on C6 axial; C10 on C11 equatorial; C14 on C13 equatorial; N5 on C6 equatorial; C12 on C11 axial; hydrogen bond N15-H···O2 2.04 Å	10.3
3	C1-O2-C3-Br4 66°; C12-C13-C14-N15 -178°; C13-C14-N15-H34 -20°; O2 on C3 equatorial; Br4 on C3 axial; C7 on C6 axial; C10 on C11 equatorial; C14 on C13 equatorial; N5 on C6 equatorial; C12 on C11 axial; hydrogen bond N15-H···O2 2.06 Å	17.3
4	C1-O2-C3-Br4 -171°; C12-C13-C14-N15 42°; C13-C14-N15-H34 28°; O2 on C3 equatorial; Br4 on C3 axial; C7 on C6 axial; C10 on C11 equatorial; C14 on C13 equatorial; N5 on C6 equatorial; C12 on C11 axial	18.7